Calculated positions (Å) and forces (eV/Å, ±0.009), a distorted molecule. Atoms in the order of the SMILES, hydrogens last

## C[C@@H]1C(=O)NC(=O)[C@H]1c1ccco1

Energy above the relaxed shape: 0.16 eV

atom x y z Fx Fy Fz
C1 -0.24 -0.95 2.31 -1.82 -0.96 1.22
C2 -0.58 -0.94 0.83 -0.08 -0.04 0.09
C3 -0.88 -2.32 0.28 -0.01 0.00 0.00
O4 -1.56 -3.18 0.80 0.00 0.00 -0.01
N5 -0.26 -2.44 -0.95 0.02 -0.01 -0.03
C6 0.53 -1.36 -1.29 -0.03 -0.02 0.06
O7 1.13 -1.23 -2.33 0.02 0.01 -0.04
C8 0.53 -0.40 -0.09 0.00 0.01 0.01
C9 0.40 1.02 -0.49 0.03 -0.01 0.03
C10 1.21 2.10 -0.37 -0.01 0.02 -0.01
C11 0.50 3.20 -0.95 -0.01 -0.05 0.01
C12 -0.69 2.70 -1.37 -0.01 0.01 0.00
O13 -0.77 1.37 -1.09 -0.02 0.02 -0.02
H14 -0.06 0.06 2.66 -0.07 -0.01 0.06
H15 0.66 -1.55 2.49 -0.07 -0.05 0.05
H16 -1.14 -1.43 2.93 2.02 1.06 -1.41
H17 -1.49 -0.35 0.66 0.01 0.00 -0.01
H18 -0.37 -3.24 -1.54 0.00 0.01 0.01
H19 1.51 -0.53 0.39 0.00 0.00 0.00
H20 2.19 2.10 0.07 0.01 0.00 0.00
H21 0.83 4.22 -1.03 0.01 0.02 -0.01
H22 -1.54 3.13 -1.85 0.01 -0.01 0.00

Bond to hydrogen, length, relaxed length, force on H away from its neighbour:
C1–H14 1.08 1.08 0.00
C1–H15 1.10 1.10 -0.02
C1–H16 1.19 1.09 -2.68
C2–H17 1.10 1.10 -0.01
N5–H18 1.00 1.00 -0.01
C8–H19 1.10 1.10 0.00
C10–H20 1.07 1.07 0.01
C11–H21 1.08 1.08 0.02
C12–H22 1.07 1.07 -0.01